## Conformers (computed, gas phase, atoms numbered as in the SMILES, hydrogens last, from a machine-learned potential, ±0.1 kcal/mol)

### C#CC/C=N/CCC(=O)O

| conformer | shape | relative energy (kcal/mol) |
| --- | --- | --- |
| 1 | C2-C3-C4-N5 128°; C4-N5-C6-C7 -118°; N5-C6-C7-C8 70°; C6-C7-C8-O9 16°; C7-C8-O10-H19 -178° | 0.00 |
| 2 | C2-C3-C4-N5 125°; C4-N5-C6-C7 114°; N5-C6-C7-C8 -71°; C6-C7-C8-O9 -23°; C7-C8-O10-H19 178° | 0.34 |
| 3 | C2-C3-C4-N5 126°; C4-N5-C6-C7 120°; N5-C6-C7-C8 176°; C6-C7-C8-O9 -5°; C7-C8-O10-H19 180° | 0.96 |
| 4 | C2-C3-C4-N5 126°; C4-N5-C6-C7 -131°; N5-C6-C7-C8 -63°; C6-C7-C8-O9 -142°; C7-C8-O10-H19 -3°; hydrogen bond O10-H···N5 1.83 Å | 1.13 |

### C#CC/C=N\CCC(=O)O

| conformer | shape | relative energy (kcal/mol) |
| --- | --- | --- |
| 1 | C2-C3-C4-N5 -73°; C4-N5-C6-C7 -124°; N5-C6-C7-C8 71°; C6-C7-C8-O9 18°; C7-C8-O10-H19 -178° | 0.00 |
| 2 | C2-C3-C4-N5 -118°; C4-N5-C6-C7 -117°; N5-C6-C7-C8 71°; C6-C7-C8-O9 15°; C7-C8-O10-H19 -178° | 0.28 |
| 3 | C2-C3-C4-N5 173°; C4-N5-C6-C7 156°; N5-C6-C7-C8 62°; C6-C7-C8-O9 137°; C7-C8-O10-H19 5°; hydrogen bond O10-H···N5 1.83 Å | 1.08 |
| 4 | C2-C3-C4-N5 177°; C4-N5-C6-C7 176°; N5-C6-C7-C8 179°; C6-C7-C8-O9 0°; C7-C8-O10-H19 180° | 1.13 |
| 5 | C2-C3-C4-N5 -107°; C4-N5-C6-C7 153°; N5-C6-C7-C8 63°; C6-C7-C8-O9 136°; C7-C8-O10-H19 4°; hydrogen bond O10-H···N5 1.82 Å | 1.56 |

### COC(=O)[C@H](Cc1ccc(F)cc1)N=O

| conformer | shape | relative energy (kcal/mol) |
| --- | --- | --- |
| 1 | C1-O2-C3-O4 2°; O2-C3-C5-C6 -154°; C3-C5-C6-C7 71°; C5-C6-C7-C8 -93°; C3-C5-N14-O15 2° | 0.00 |
| 2 | C1-O2-C3-O4 -1°; O2-C3-C5-C6 -139°; C3-C5-C6-C7 65°; C5-C6-C7-C8 -95°; C3-C5-N14-O15 -146° | 0.67 |
| 3 | C1-O2-C3-O4 -2°; O2-C3-C5-C6 41°; C3-C5-C6-C7 64°; C5-C6-C7-C8 77°; C3-C5-N14-O15 0° | 1.15 |
| 4 | C1-O2-C3-O4 1°; O2-C3-C5-C6 174°; C3-C5-C6-C7 173°; C5-C6-C7-C8 -82°; C3-C5-N14-O15 -127° | 1.17 |
| 5 | C1-O2-C3-O4 1°; O2-C3-C5-C6 120°; C3-C5-C6-C7 -52°; C5-C6-C7-C8 -84°; C3-C5-N14-O15 -104° | 1.74 |

### N[C@@H]1C=C[C@H]([C@H]2CO2)C=C1

| conformer | shape | relative energy (kcal/mol) |
| --- | --- | --- |
| 1 | H11-N1-C2-C3 70°; C4-C5-C6-C7 93° | 0.00 |
| 2 | H11-N1-C2-C3 -173°; C4-C5-C6-C7 -27° | 0.48 |
| 3 | H11-N1-C2-C3 56°; C4-C5-C6-C7 -137° | 0.74 |
| 4 | H11-N1-C2-C3 -61°; C4-C5-C6-C7 92° | 2.20 |
| 5 | H11-N1-C2-C3 -61°; C4-C5-C6-C7 -32° | 2.44 |

### N[C@@H]1C=C[C@@H]([C@H]2CO2)C=C1

| conformer | shape | relative energy (kcal/mol) |
| --- | --- | --- |
| 1 | H11-N1-C2-C3 -62°; C4-C5-C6-C7 -143° | 0.00 |
| 2 | H11-N1-C2-C3 -62°; C4-C5-C6-C7 97° | 0.49 |
| 3 | H11-N1-C2-C3 70°; C4-C5-C6-C7 -15° | 1.78 |
| 4 | H11-N1-C2-C3 -175°; C4-C5-C6-C7 -143° | 2.37 |
| 5 | H11-N1-C2-C3 -179°; C4-C5-C6-C7 97° | 2.79 |

### C[C@H](COc1cnnnc1)c1c2c(cn1C)CCCS2

| conformer | shape | relative energy (kcal/mol) |
| --- | --- | --- |
| 1 | C1-C2-C3-O4 175°; C2-C3-O4-C5 88°; C3-O4-C5-C6 19°; C1-C2-C11-C12 52° | 0.00 |
| 2 | C1-C2-C3-O4 172°; C2-C3-O4-C5 88°; C3-O4-C5-C6 16°; C1-C2-C11-C12 51° | 0.27 |
| 3 | C1-C2-C3-O4 172°; C2-C3-O4-C5 173°; C3-O4-C5-C6 -178°; C1-C2-C11-C12 56° | 3.30 |
| 4 | C1-C2-C3-O4 172°; C2-C3-O4-C5 175°; C3-O4-C5-C6 -179°; C1-C2-C11-C12 59° | 3.55 |
| 5 | C1-C2-C3-O4 64°; C2-C3-O4-C5 -177°; C3-O4-C5-C6 0°; C1-C2-C11-C12 67° | 3.86 |